Computed conformers of CS[C@H](O)COc1ccccc1 (gas phase, atoms numbered as in the SMILES, hydrogens last, ±0.4 kJ/mol)

conformer: shape | relative energy (kJ/mol)
- 1: C1-S2-C3-O4 -65°; S2-C3-O4-H17 -66°; S2-C3-C5-O6 64°; C3-C5-O6-C7 178°; C5-O6-C7-C8 -1° | 0.00
- 2: C1-S2-C3-O4 56°; S2-C3-O4-H17 -167°; S2-C3-C5-O6 178°; C3-C5-O6-C7 -178°; C5-O6-C7-C8 -2° | 4.38
- 3: C1-S2-C3-O4 -65°; S2-C3-O4-H17 -169°; S2-C3-C5-O6 178°; C3-C5-O6-C7 -177°; C5-O6-C7-C8 179° | 4.67
- 4: C1-S2-C3-O4 67°; S2-C3-O4-H17 46°; S2-C3-C5-O6 -59°; C3-C5-O6-C7 177°; C5-O6-C7-C8 -177° | 5.13